Calculated positions (Å) and forces (eV/Å, ±0.009), distorted molecules. Atoms in the order of the SMILES, hydrogens last

**CC(C)(C)C/C=C/Cl**

Energy above the relaxed shape: 10.78 eV

Positions:
C1 -0.61 -1.30 -1.04
C2 -0.50 -0.42 0.24
C3 -1.26 0.80 -0.05
C4 -0.54 -1.18 1.60
C5 0.86 0.08 0.27
C6 1.56 0.89 -0.71
C7 1.64 2.08 -1.09
Cl8 2.15 3.04 -2.31
H9 -1.47 -2.06 -0.80
H10 -0.47 -1.03 -1.78
H11 0.13 -2.37 -0.68
H12 -1.34 1.25 1.12
H13 -1.29 1.20 -0.94
H14 -2.57 0.36 0.20
H15 -0.39 -0.50 2.53
H16 0.13 -2.12 1.88
H17 -1.69 -1.58 1.70
H18 1.61 -0.81 0.61
H19 1.14 0.96 1.32
H20 1.60 0.25 -1.95
H21 1.62 2.78 -0.19

Forces:
C1 -3.53 -14.69 26.37
C2 2.11 -0.96 -2.30
C3 -7.21 -3.09 10.73
C4 -3.67 -1.11 2.08
C5 7.16 1.34 5.46
C6 -1.58 -8.16 -6.89
C7 0.44 6.84 4.83
Cl8 0.70 0.24 -2.55
H9 0.48 2.12 -1.40
H10 3.92 8.21 -21.82
H11 -1.03 3.20 -1.69
H12 0.68 0.60 -3.69
H13 0.43 2.45 -3.67
H14 3.14 1.14 -1.35
H15 -0.29 -0.73 -1.83
H16 -1.06 1.98 -1.59
H17 2.55 0.71 0.01
H18 -1.46 1.91 -0.95
H19 -1.40 -2.50 -2.27
H20 0.23 0.97 3.23
H21 -0.61 -0.49 -0.72

Bond to hydrogen, length, relaxed length, force on H away from its neighbour:
C1–H9 1.17 1.09 -2.01
C1–H10 0.80 1.09 23.64
C1–H11 1.35 1.09 -3.55
C3–H12 1.26 1.10 -3.27
C3–H13 0.98 1.09 4.34
C3–H14 1.40 1.10 -3.53
C4–H15 1.16 1.09 -1.93
C4–H16 1.19 1.09 -2.54
C4–H17 1.22 1.09 -2.63
C5–H18 1.21 1.09 -2.57
C5–H19 1.40 1.10 -3.56
C6–H20 1.40 1.08 -3.31
C7–H21 1.14 1.08 -0.86

**CO[C@@H]1CCC[C@H](OO)C1**

Energy above the relaxed shape: 1.05 eV

Positions:
C1 -1.54 1.89 -1.26
O2 -0.87 0.66 -1.12
C3 -1.04 0.05 0.16
C4 -0.22 0.56 1.26
C5 1.24 0.64 1.11
C6 1.66 -0.82 1.03
C7 0.93 -1.54 -0.10
O8 1.47 -0.93 -1.27
O9 0.68 -1.29 -2.42
C10 -0.58 -1.39 0.04
H11 -2.60 1.79 -1.01
H12 -1.45 2.19 -2.30
H13 -1.10 2.67 -0.63
H14 -2.11 0.07 0.39
H15 -0.57 1.82 1.31
H16 -0.59 0.33 2.21
H17 1.74 1.13 1.94
H18 1.55 1.15 0.20
H19 1.43 -1.34 1.96
H20 2.74 -0.90 0.87
H21 1.18 -2.61 -0.12
H22 0.04 -0.56 -2.39
H23 -0.87 -1.92 0.94
H24 -1.08 -1.87 -0.80

Forces:
C1 0.00 0.11 0.03
O2 0.11 0.07 0.31
C3 -0.13 -1.93 -0.86
C4 -2.20 8.09 0.32
C5 1.35 -1.45 -0.19
C6 0.92 -0.23 -0.09
C7 0.01 0.04 -0.01
O8 0.00 0.01 -0.02
O9 0.00 0.01 0.00
C10 -0.41 -0.58 -0.68
H11 0.00 0.00 0.00
H12 0.00 -0.02 0.00
H13 0.00 -0.01 0.00
H14 0.16 0.12 0.16
H15 0.75 -2.92 -0.02
H16 -0.19 -1.09 1.04
H17 -0.25 0.00 0.05
H18 -0.23 0.01 -0.01
H19 0.00 0.05 -0.01
H20 0.06 -0.15 -0.02
H21 -0.01 0.02 0.01
H22 0.01 -0.01 0.00
H23 -0.01 0.02 0.00
H24 0.05 -0.14 -0.02

Bond to hydrogen, length, relaxed length, force on H away from its neighbour:
C1–H11 1.09 1.09 0.00
C1–H12 1.09 1.09 -0.01
C1–H13 1.09 1.09 -0.01
C3–H14 1.09 1.09 -0.12
C4–H15 1.31 1.09 -3.01
C4–H16 1.05 1.09 1.25
C5–H17 1.09 1.09 -0.08
C5–H18 1.09 1.09 -0.05
C6–H19 1.09 1.09 -0.03
C6–H20 1.09 1.09 0.07
C7–H21 1.10 1.10 -0.02
O9–H22 0.97 0.97 -0.01
C10–H23 1.08 1.08 -0.01
C10–H24 1.09 1.09 0.05